# Computed conformers of C#C/C=C\C=N/OC (isolated molecules, atoms numbered as in the SMILES, hydrogens last, ±0.1 kcal/mol)

conformer	shape	ΔE (kcal/mol)
1	C3-C4-C5-N6 180°; C5-N6-O7-C8 -180°	0.00
2	C3-C4-C5-N6 -52°; C5-N6-O7-C8 176°	5.89